## Geometry (calculated, isolated molecules, Å, at the energy minimum)

### O=C(N[C@@H]1c2cc3ncncc3cc2C[C@@H]1F)[C@H]1CCS[C@H](F)C1, C17H17F2N3OS

Rotational constants (GHz): 0.456, 0.092, 0.084

41
O=C(N[C@@H]1c2cc3ncncc3cc2C[C@@H]1F)[C@H]1CCS[C@H](F)C1
O -0.81 -2.52 1.20
C -0.44 -1.93 0.20
N -0.05 -0.62 0.22
C 0.14 0.07 1.47
C -0.07 1.56 1.32
C -1.26 2.23 1.24
C -1.23 3.64 1.08
N -2.40 4.32 1.00
C -2.31 5.62 0.86
N -1.18 6.37 0.80
C -0.05 5.71 0.88
C 0.01 4.31 1.03
C 1.23 3.59 1.12
C 1.18 2.23 1.25
C 2.31 1.23 1.35
C 1.61 0.01 1.96
F 2.23 -1.16 1.58
C -0.34 -2.61 -1.15
C 0.96 -3.41 -1.19
C 1.18 -4.07 -2.54
S -0.11 -5.26 -2.96
C -1.54 -4.21 -2.70
F -1.63 -3.24 -3.71
C -1.56 -3.50 -1.36
H 0.31 -0.22 -0.62
H -0.53 -0.39 2.19
H -2.22 1.73 1.29
H -3.24 6.18 0.80
H 0.87 6.29 0.83
H 2.17 4.12 1.07
H 2.68 0.97 0.36
H 3.14 1.58 1.95
H 1.63 0.06 3.05
H -0.31 -1.85 -1.94
H 0.94 -4.16 -0.40
H 1.80 -2.74 -0.97
H 1.24 -3.32 -3.33
H 2.11 -4.64 -2.55
H -2.41 -4.86 -2.81
H -1.61 -4.24 -0.57
H -2.47 -2.90 -1.32

### N#CC1=NCCO1, C4H4N2O

Rotational constants (GHz): 8.155, 1.983, 1.628

11
N#CC1=NCCO1
N 1.89 0.99 2.94
C 1.29 0.72 1.99
C 0.55 0.37 0.80
N 0.30 1.19 -0.13
C -0.44 0.40 -1.14
C -0.62 -0.99 -0.49
O 0.15 -0.91 0.74
H -1.38 0.89 -1.36
H 0.15 0.36 -2.05
H -1.66 -1.20 -0.22
H -0.23 -1.81 -1.08

### C=C[C@@H]1CS[C@@H](P(C)C)C[C@@]([C@H](C(O)O)C(F)(F)F)([Si](C)(C)C)C1, C16H30F3O2PSSi

Rotational constants (GHz): 0.210, 0.183, 0.148

54
C=C[C@@H]1CS[C@@H](P(C)C)C[C@@]([C@H](C(O)O)C(F)(F)F)([Si](C)(C)C)C1
C -3.19 1.84 -2.54
C -1.87 1.93 -2.65
C -0.82 1.10 -1.95
C -0.21 0.17 -3.01
S 1.44 -0.48 -2.67
C 1.27 -1.18 -1.01
P 2.80 -2.13 -0.53
C 2.94 -3.35 -1.88
C 4.15 -0.97 -0.98
C 1.01 -0.09 0.05
C -0.46 0.16 0.48
C -1.02 -0.92 1.50
C 0.07 -1.60 2.35
O -0.38 -1.94 3.63
O 0.53 -2.72 1.65
C -1.99 -1.96 0.94
F -2.30 -2.88 1.88
F -3.16 -1.40 0.59
F -1.56 -2.64 -0.13
Si -0.52 1.81 1.46
C -2.30 2.24 1.84
C 0.20 3.26 0.51
C 0.42 1.65 3.07
C -1.38 0.30 -0.76
H -3.67 1.14 -1.87
H -3.84 2.47 -3.13
H -1.46 2.65 -3.37
H -0.04 1.79 -1.63
H -0.07 0.71 -3.95
H -0.91 -0.64 -3.21
H 0.48 -1.92 -1.01
H 3.86 -3.92 -1.74
H 2.95 -2.89 -2.86
H 2.10 -4.04 -1.82
H 4.13 -0.67 -2.02
H 4.09 -0.07 -0.36
H 5.10 -1.46 -0.77
H 1.62 -0.29 0.93
H 1.41 0.84 -0.35
H -1.66 -0.40 2.22
H 0.86 -0.89 2.53
H -1.02 -2.66 3.54
H 1.50 -2.73 1.63
H -2.33 3.11 2.50
H -2.85 2.51 0.93
H -2.85 1.44 2.33
H 0.26 4.11 1.18
H -0.43 3.54 -0.33
H 1.21 3.07 0.14
H 0.37 2.61 3.60
H 1.48 1.44 2.90
H 0.01 0.89 3.73
H -2.31 0.75 -0.43
H -1.65 -0.68 -1.15

### C=C[C@@H]1CS[C@@H](P(C)C)C[C@]([C@@H](C(O)O)C(F)(F)F)([Si](C)(C)C)C1, C16H30F3O2PSSi

Rotational constants (GHz): 0.225, 0.165, 0.148

54
C=C[C@@H]1CS[C@@H](P(C)C)C[C@]([C@@H](C(O)O)C(F)(F)F)([Si](C)(C)C)C1
C -4.00 2.05 0.40
C -2.83 2.56 0.79
C -1.45 1.99 0.55
C -0.81 2.89 -0.51
S 0.99 2.84 -0.64
C 1.24 1.09 -1.01
P 2.89 0.73 -1.79
C 4.01 1.58 -0.61
C 2.93 1.92 -3.18
C 1.07 0.20 0.23
C -0.31 -0.45 0.43
C -0.41 -1.07 1.86
C 0.84 -1.90 2.25
O 0.52 -3.02 3.03
O 1.76 -1.07 2.90
C -0.79 -0.14 3.01
F -0.01 0.93 3.15
F -2.05 0.30 2.89
F -0.75 -0.81 4.19
Si -0.63 -1.89 -0.83
C -2.40 -2.45 -0.64
C -0.38 -1.35 -2.61
C 0.46 -3.40 -0.61
C -1.50 0.51 0.12
H -4.92 2.57 0.60
H -4.07 1.10 -0.11
H -2.83 3.52 1.30
H -0.88 2.11 1.47
H -1.02 3.94 -0.28
H -1.25 2.68 -1.49
H 0.51 0.83 -1.78
H 5.03 1.47 -0.97
H 3.78 2.64 -0.50
H 3.95 1.10 0.37
H 2.19 1.62 -3.93
H 3.91 1.87 -3.64
H 2.72 2.94 -2.87
H 1.83 -0.60 0.19
H 1.33 0.80 1.10
H -1.23 -1.79 1.86
H 1.27 -2.32 1.35
H 0.12 -2.70 3.85
H 2.52 -1.61 3.12
H -3.12 -1.68 -0.93
H -2.64 -2.77 0.38
H -2.57 -3.31 -1.29
H 0.68 -1.18 -2.83
H -0.95 -0.47 -2.89
H -0.71 -2.18 -3.24
H 0.29 -3.93 0.32
H 1.53 -3.16 -0.69
H 0.23 -4.09 -1.43
H -2.39 0.06 0.56
H -1.69 0.51 -0.96

### C=C[C@@H]1CS[C@@H](P(C)C)C[C@]([C@H](C(O)O)C(F)(F)F)([Si](C)(C)C)C1, C16H30F3O2PSSi

Rotational constants (GHz): 0.235, 0.159, 0.143

54
C=C[C@@H]1CS[C@@H](P(C)C)C[C@]([C@H](C(O)O)C(F)(F)F)([Si](C)(C)C)C1
C 2.34 1.53 -3.83
C 2.19 0.59 -2.89
C 0.92 0.21 -2.18
C -0.29 0.89 -2.81
S -1.92 0.24 -2.38
C -1.86 0.33 -0.57
P -3.54 0.22 0.22
C -4.21 -1.28 -0.58
C -4.47 1.53 -0.67
C -0.95 -0.77 0.03
C 0.47 -0.30 0.42
C 1.37 -1.54 0.81
C 2.88 -1.26 0.74
O 3.62 -1.98 1.69
O 3.32 -1.53 -0.56
C 1.04 -2.88 0.16
F 0.96 -2.87 -1.17
F 1.96 -3.81 0.48
F -0.12 -3.37 0.62
Si 0.31 0.73 2.05
C -0.62 -0.27 3.33
C -0.62 2.34 1.82
C 1.99 1.18 2.76
C 1.09 0.60 -0.68
H 3.31 1.72 -4.26
H 1.52 2.12 -4.20
H 3.06 0.03 -2.56
H 0.80 -0.87 -2.26
H -0.27 1.96 -2.61
H -0.26 0.77 -3.90
H -1.50 1.33 -0.31
H -5.23 -1.43 -0.23
H -4.22 -1.20 -1.67
H -3.63 -2.15 -0.29
H -5.51 1.49 -0.34
H -4.42 1.41 -1.75
H -4.06 2.50 -0.40
H -0.91 -1.55 -0.72
H -1.44 -1.21 0.90
H 1.18 -1.76 1.87
H 3.06 -0.23 1.01
H 3.47 -2.92 1.53
H 4.28 -1.41 -0.56
H -1.66 -0.43 3.03
H -0.62 0.29 4.27
H -0.17 -1.24 3.54
H -0.49 2.93 2.74
H -0.26 2.95 0.99
H -1.69 2.17 1.70
H 2.59 1.76 2.06
H 2.57 0.31 3.07
H 1.82 1.80 3.64
H 2.15 0.71 -0.49
H 0.68 1.61 -0.58

### N#C[C@@H](O)CCF, C4H6FNO

Rotational constants (GHz): 3.580, 2.054, 1.774

13
N#C[C@@H](O)CCF
N 1.44 -2.01 -1.29
C 0.90 -1.51 -0.39
C 0.18 -0.84 0.72
O 1.08 -0.20 1.60
C -0.89 0.10 0.16
C -0.36 1.10 -0.84
F 0.64 1.87 -0.24
H -0.30 -1.62 1.31
H 1.38 0.61 1.17
H -1.66 -0.50 -0.34
H -1.35 0.61 1.00
H 0.09 0.61 -1.70
H -1.14 1.78 -1.17